# Computed tautomers (isolated molecules, 298.15 K, ±0.011 to 0.03 eV)

tautomer A	tautomer B	ΔH (A to B) (eV)	ΔG (A to B) (eV)
COc1ccc([SiH2]C=CO)cc1	COc1ccc([SiH2]CC=O)cc1	-0.294	-0.316
COc1ccc([SiH2]C=[N+]([O-])O)cc1	COc1ccc([SiH2]C[N+](=O)[O-])cc1	-0.418	-0.425
CS(=O)[SiH2]CC=C(O)O	CS(=O)[SiH2]CCC(=O)O	-0.813	-0.854
C=C(O)NC[SiH2]SC	CS[SiH2]CNC(C)=O	-1.135	-1.133
CS[SiH2]CN=C(C)O	CS[SiH2]CNC(C)=O	-0.581	-0.594
C=C(O)[SiH2]C	C[SiH2]C(C)=O	-0.283	-0.319
C[SiH2]C(=N)O	C[SiH2]C(N)=O	-0.425	-0.449
C=C(O)C[SiH2]C	C[SiH2]CC(C)=O	-0.571	-0.593
C[SiH2]C=C(C)O	C[SiH2]CC(C)=O	-0.427	-0.448
C=C(O)O[SiH2]C	C[SiH2]OC(C)=O	-1.101	-1.104
N#C[SiH2]C=C(O)O	N#C[SiH2]CC(=O)O	-0.835	-0.865
N=C(O)C[SiH2]c1ccncc1	NC(=O)C[SiH2]c1ccncc1	-0.529	-0.556
NC(O)=C[SiH2]c1ccncc1	NC(=O)C[SiH2]c1ccncc1	-0.818	-0.843
N=C(O)[SiH2]CC1CCC1	NC(=O)[SiH2]CC1CCC1	-0.430	-0.456
N=C(O)[SiH2]Cc1ccc([N+](=O)[O-])cc1	NC(=O)[SiH2]Cc1ccc([N+](=O)[O-])cc1	-0.466	-0.482